# Electron affinities of radicals, computed (gas phase, 298.15 K, ±2 kJ/mol)

radical: anion, electron affinity (kJ/mol)
- C#CC1CCCCC1NC([CH2])=O: C#CC1CCCCC1NC([CH2-])=O, 157.7
- c1ccc2c3c(ccc2c1)CCCC[N]3: c1ccc2c3c(ccc2c1)CCCC[N-]3, 163.2
- [CH2]C(=O)NC(CC=O)CC(=O)OC: [CH2-]C(=O)NC(CC=O)CC(=O)OC, 180.6
- N#CC[C](C=O)Oc1ccccc1: N#CC[C-](C=O)Oc1ccccc1, 228.9
- COC(=O)[CH]C(CC=O)NC(C)=O: COC(=O)[CH-]C(CC=O)NC(C)=O, 234.1
- [O]CCC=CC(=O)CCO: O=C(C=CCC[O-])CCO, 234.2
- C#C[CH]C(=O)c1cccc(S)c1: C#C[CH-]C(=O)c1cccc(S)c1, 237.3
- N#C[CH]C(C=O)Oc1ccccc1: N#C[CH-]C(C=O)Oc1ccccc1, 247.5
- COC(=O)CC([CH]C=O)NC(C)=O: COC(=O)CC([CH-]C=O)NC(C)=O, 249.8
- C#CCC(=O)c1cccc([S])c1: C#CCC(=O)c1cccc([S-])c1, 264.7
- O=C([CH]CO)C=CCCO: O=C(C=CCCO)[CH-]CO, 265.7
- C#CC1CCCCC1[N]C(C)=O: C#CC1CCCCC1[N-]C(C)=O, 268.1
- [O]CCC(=O)C=CCCO: O=C(C=CCCO)CC[O-], 296.3
- COC(=O)CC(CC=O)[N]C(C)=O: COC(=O)CC(CC=O)[N-]C(C)=O, 304.4
- [C]#CC1CCCCC1NC(C)=O: [C-]#CC1CCCCC1NC(C)=O, 330.2
- [C]#CCC(=O)c1cccc(S)c1: [C-]#CCC(=O)c1cccc(S)c1, 333.7